Conformers of C=C[C@@H]1CCC[C@H]1C1CC1, computed (isolated molecules, atoms numbered as in the SMILES, hydrogens last, ±0.004 eV)

| conformer | shape | ΔE (eV) |
| --- | --- | --- |
| 1 | C1-C2-C3-C4 -122°; C6-C7-C8-C9 -83° | 0.000 |
| 2 | C1-C2-C3-C4 -5°; C6-C7-C8-C9 -151° | 0.024 |
| 3 | C1-C2-C3-C4 -126°; C6-C7-C8-C9 -30° | 0.031 |
| 4 | C1-C2-C3-C4 -114°; C6-C7-C8-C9 74° | 0.065 |
| 5 | C1-C2-C3-C4 -125°; C6-C7-C8-C9 -159° | 0.068 |